Electron affinities of radicals, calculated (isolated molecules, 298.15 K, machine-learned potential, ±0.02 eV)

radical,anion,electron affinity (eV)
CN1CCC([NH])C1,CN1CCC([NH-])C1,0.893
CN1CCC([O])C1,CN1CCC([O-])C1,1.927
CN1CCC([S])C1,CN1CCC([S-])C1,2.155
COC(=O)[C]1CCN(Br)C1,COC(=O)[C-]1CCN(Br)C1,1.876
COC(=O)[C]1CCN(C(=O)O)C1,COC(=O)[C-]1CCN(C(=O)O)C1,1.886
COC(=O)C1CCN(C([O])=O)C1,COC(=O)C1CCN(C(=O)[O-])C1,3.448
COC(=O)[C]1CCN(C(=O)OC)C1,COC(=O)[C-]1CCN(C(=O)OC)C1,1.828
COC(=O)[C]1CCN(C(C)(C)C)C1,COC(=O)[C-]1CCN(C(C)(C)C)C1,1.452
COC(=O)[C]1CCN(C(F)(F)F)C1,COC(=O)[C-]1CCN(C(F)(F)F)C1,1.844
COC(=O)[C]1CCN(C(N)=O)C1,COC(=O)[C-]1CCN(C(N)=O)C1,1.915
COC(=O)C1CCN(C([NH])=O)C1,COC(=O)C1CCN(C([NH-])=O)C1,2.677